Isomers (calculated, gas phase, 298.15 K)

C8H17NO2 (±0.9 kJ/mol)

{"isomer": "COC/C(=N/CC(C)C)OC", "relative_enthalpy_kj_per_mol": 11}
{"isomer": "COC/C(=N\\CC(C)C)OC", "relative_enthalpy_kj_per_mol": 0}

C8H13O4P (±2 kJ/mol)

{"isomer": "CP(C)C(=O)/C=C/[C@@H](O)CC(=O)O", "relative_enthalpy_kj_per_mol": 7}
{"isomer": "COC(=O)CC(=O)/C=C(\\O)P(C)C", "relative_enthalpy_kj_per_mol": 0}

C8H9BrO2 (±0.9 kJ/mol)

{"isomer": "CC(=O)O[C@H]1C=C[C@H](Br)C=C1", "relative_enthalpy_kj_per_mol": 0}
{"isomer": "CC(=O)O[C@H]1C=C[C@@H](Br)C=C1", "relative_enthalpy_kj_per_mol": 2}

C8H11BrN2O (±2 kJ/mol)

{"isomer": "CC(C)(C)c1cnc(Br)c(O)n1", "relative_enthalpy_kj_per_mol": 37}
{"isomer": "Nc1ccc(C[C@@](N)(O)Br)cc1", "relative_enthalpy_kj_per_mol": 0}
{"isomer": "N#C[C@@]12C[C@@H](O)[C@H](Br)[C@@H]1CCN2", "relative_enthalpy_kj_per_mol": 83}
{"isomer": "CCc1nc(CCO)ncc1Br", "relative_enthalpy_kj_per_mol": 56}
{"isomer": "NNc1ccc(CCO)c(Br)c1", "relative_enthalpy_kj_per_mol": 154}